## Vibrations of C[S@](=O)[C@H](O)/C=C\C1CCC1, C8H14O2S, calculated (isolated molecules, harmonic)

Frequencies (harmonic, cm-1): 25, 44, 68, 112, 131, 182, 208, 240, 257, 296, 330, 358, 421, 485, 504, 586, 607, 653, 673, 708, 787, 791, 806, 913, 939, 947, 952, 964, 977, 1001, 1032, 1042, 1073, 1108, 1139, 1168, 1206, 1225, 1243, 1254, 1258, 1270, 1277, 1283, 1320, 1332, 1353, 1413, 1459, 1464, 1471, 1482, 1492, 1517, 1698, 3020, 3052, 3055, 3057, 3069, 3071, 3118, 3121, 3136, 3140, 3162, 3163, 3182, 3626
Zero-point energy: 553 kJ/mol
Entropy at 298.15 K (vibrations below 60 cm^-1 counted as 60): 459.3 J/(mol K)
Rotational constants (GHz): 1.790, 0.504, 0.463